Isomers (calculated, isolated molecules, 298.15 K)

C8H16O3SSi (±0.6 kcal/mol):

isomer: enthalpy above the lowest of these (kcal/mol)
- C[Si](C)(C)COC(=S)CCC(=O)O: 0.0
- C[Si](C)(C)/C=C/C(=O)CS(C)(=O)=O: 23.9
- C[S@@](=O)/C=C/C(=O)OC[Si](C)(C)C: 32.9

C5H7ClN4 (±0.5 kcal/mol):

- CN(C)c1ncnnc1Cl: 0.0
- CN(C)c1cc(Cl)nnn1: 12.1

C15H26N2O6S (±0.3 kcal/mol):

- COC(=O)[C@@]1(S(=O)(=O)CCC(=O)[C@H]2CCCCCNC2)NCCO1: 0.0
- COC(=O)[C@@]1(S(=O)(=O)CCC(=O)[C@@H]2CCCCCNC2)NCCO1: 0.4

C8H9ClN2O (±0.5 kcal/mol):

- CCc1ccc(C(N)=O)c(Cl)n1: 0.0
- CNc1cc(C(N)=O)ccc1Cl: 1.5
- CC(=O)NCc1cccc(Cl)n1: 3.2
- CC(=O)N[C@@H](Cl)c1ccncc1: 8.0
- CNc1cnc(CCl)cc1C=O: 21.9
- CO[C@@H]1CCc2c(Cl)ncnc21: 26.5
- CC(=O)[C@@H]1C[C@@H](Cl)c2cn[nH]c21: 30.8

C13H15NO (±0.2 kcal/mol):

- C=C(C)/C=C/c1cccc(NC(C)=O)c1: 0.0
- C=C(C)/C=C\c1cccc(NC(C)=O)c1: 5.9

C7H11ClO2 (±0.2 kcal/mol):

- CC(C)[C@@H]1C[C@@H](Cl)C(=O)O1: 0.0
- CC(C)[C@@H]1C[C@H](Cl)C(=O)O1: 0.6

C12H23FN5P (±0.3 kcal/mol):

- CNc1nc(F)nn1CCN[C@@H]1CCC[C@H]1P(C)C: 0.0
- CNc1nc(F)nn1CCN[C@@H]1CCC[C@@H]1P(C)C: 3.5

C14H16O (±0.7 kcal/mol):

- Cc1ccc([C@@H]2C=CCC[C@H]2C=O)cc1: 0.0
- O=C[C@@H]1CCC=C[C@H]1Cc1ccccc1: 1.7
- Cc1ccc([C@H]2C=C[C@@H](CO)C=C2)cc1: 9.4
- OC[C@H]1C=C[C@@H](Cc2ccccc2)C=C1: 10.7
- OCC[C@H]1C=C[C@@H](c2ccccc2)C=C1: 12.0
- C=C[C@@H]1CCC=C[C@H]1Oc1ccccc1: 19.9
- CO[C@H]1C=C[C@@H](Cc2ccccc2)C=C1: 20.7
- COC[C@H]1C=C[C@@H](c2ccccc2)C=C1: 22.1
- CC(=O)C[C@H]1[C@@H]2[C@@H](c3ccc(C)cc3)[C@H]12: 38.0
- C=C(C)[C@H]1[C@@H]2[C@@H](c3ccc(OC)cc3)[C@H]12: 60.2
- C=CC[C@@H]1[C@@H]2[C@@H](c3ccc(OC)cc3)[C@H]12: 64.3
- COc1ccc(C2=C[C@@H]2C2CCC2)cc1: 70.2